# Computed bond dissociation enthalpies of C#CCC(CC=O)C1CO1 (gas phase, 298.15 K, from a machine-learned potential, ±0.02 eV)

bond: radicals formed, bond dissociation enthalpy (eV)
- C-C: C#C[CH2] + O=CC[CH]C1CO1, 3.317
- C-C: C#CC[CH]C1CO1 + [CH2]C=O, 3.533
- C-C: C#CCC([CH2])C1CO1 + [CH]=O (formyl radical), 3.673
- C-H: C#CCC(C[C]=O)C1CO1 + [H] (hydrogen atom), 3.892
- C-H: C#C[CH]C(CC=O)C1CO1 + [H] (hydrogen atom), 3.902
- C-H: C#CCC([CH]C=O)C1CO1 + [H] (hydrogen atom), 4.000
- C-C: C#CC[CH]CC=O + [CH]1CO1, 4.192
- C-H: C#CC[C](CC=O)C1CO1 + [H] (hydrogen atom), 4.219
- C-H: C#CCC(CC=O)[C]1CO1 + [H] (hydrogen atom), 4.458
- C-H: C#CCC(CC=O)C1[CH]O1 + [H] (hydrogen atom), 4.510
- C-C: [C]#C + [CH2]C(CC=O)C1CO1, 5.477
- C-H: [C]#CCC(CC=O)C1CO1 + [H] (hydrogen atom), 5.777